# Enthalpies of isomers (computed, isolated molecules, 298.15 K, machine-learned potential, ±1 kJ/mol)

## C9H12

isomer,enthalpy above the lowest of these (kJ/mol)
C=C(C)/C=C(/C)C#CC,0
C=CC/C=C(/C)C#CC,21
C#CC/C(C)=C\C(=C)C,33
CC#C/C=C(\C)C1CC1,42
C#CC/C=C(\C)C1CC1,81

## C10H17NO2S

isomer,enthalpy above the lowest of these (kJ/mol)
CCNC[C@H]1SCC[C@]23OC[C@H]2[C@]13O,0
CCNC[C@H]1SCC[C@]23OC[C@H]2[C@@]13O,85

## C10H12O4S

isomer,enthalpy above the lowest of these (kJ/mol)
COc1ccc([C@H]2O[C@@H]2S(C)(=O)=O)cc1,0
COc1ccc([C@H]2O[C@H]2S(C)(=O)=O)cc1,15